Computed conformers of COC(=O)c1cc2ccc(C=O)cc2o1 (isolated molecules, atoms numbered as in the SMILES, hydrogens last, ±0.4 kJ/mol)

conformer,shape,relative energy (kJ/mol)
1,C1-O2-C3-O4 0°; O2-C3-C5-C6 180°; C9-C10-C11-O12 0°,0.0
2,C1-O2-C3-O4 0°; O2-C3-C5-C6 0°; C9-C10-C11-O12 -1°,0.6
3,C1-O2-C3-O4 1°; O2-C3-C5-C6 1°; C9-C10-C11-O12 179°,1.8